Conformers, computed (gas phase, atoms numbered as in the SMILES, hydrogens last, machine-learned potential, ±0.1 kcal/mol)

N=C(CC=O)OCN:

conformer,shape,relative energy (kcal/mol)
1,N1-C2-C3-C4 -113°; C2-C3-C4-O5 128°; N1-C2-O6-C7 -1°; C2-O6-C7-N8 72°; O6-C7-N8-H15 -65°,0.00
2,N1-C2-C3-C4 180°; C2-C3-C4-O5 123°; N1-C2-O6-C7 0°; C2-O6-C7-N8 72°; O6-C7-N8-H15 -65°,1.53
3,N1-C2-C3-C4 111°; C2-C3-C4-O5 -131°; N1-C2-O6-C7 -1°; C2-O6-C7-N8 180°; O6-C7-N8-H15 -61°,1.61
4,N1-C2-C3-C4 121°; C2-C3-C4-O5 138°; N1-C2-O6-C7 1°; C2-O6-C7-N8 180°; O6-C7-N8-H15 61°,2.06
5,N1-C2-C3-C4 103°; C2-C3-C4-O5 -6°; N1-C2-O6-C7 -5°; C2-O6-C7-N8 -175°; O6-C7-N8-H15 61°,2.30

N=C(CC=O)OCO:

conformer,shape,relative energy (kcal/mol)
1,N1-C2-C3-C4 -1°; C2-C3-C4-O5 2°; N1-C2-O6-C7 -4°; C2-O6-C7-O8 67°; O6-C7-O8-H15 -72°; hydrogen bond N1-H···O5 2.06 Å; hydrogen bond O8-H···N1 2.14 Å,0.00
2,N1-C2-C3-C4 -114°; C2-C3-C4-O5 129°; N1-C2-O6-C7 5°; C2-O6-C7-O8 -68°; O6-C7-O8-H15 71°; hydrogen bond O8-H···N1 2.14 Å,0.55
3,N1-C2-C3-C4 -111°; C2-C3-C4-O5 131°; N1-C2-O6-C7 -2°; C2-O6-C7-O8 67°; O6-C7-O8-H15 -72°; hydrogen bond O8-H···N1 2.15 Å,0.57
4,N1-C2-C3-C4 2°; C2-C3-C4-O5 1°; N1-C2-O6-C7 0°; C2-O6-C7-O8 179°; O6-C7-O8-H15 70°; hydrogen bond N1-H···O5 2.07 Å,4.67

N=C(CC=O)OCc1ccccc1:

conformer,shape,relative energy (kcal/mol)
1,N1-C2-C3-C4 -106°; C2-C3-C4-O5 136°; N1-C2-O6-C7 6°; C2-O6-C7-C8 84°; O6-C7-C8-C9 75°,0.00
2,N1-C2-C3-C4 -119°; C2-C3-C4-O5 128°; N1-C2-O6-C7 0°; C2-O6-C7-C8 178°; O6-C7-C8-C9 87°,0.25
3,N1-C2-C3-C4 120°; C2-C3-C4-O5 143°; N1-C2-O6-C7 4°; C2-O6-C7-C8 84°; O6-C7-C8-C9 78°,0.81
4,N1-C2-C3-C4 175°; C2-C3-C4-O5 128°; N1-C2-O6-C7 1°; C2-O6-C7-C8 -178°; O6-C7-C8-C9 -83°,1.86
5,N1-C2-C3-C4 -108°; C2-C3-C4-O5 2°; N1-C2-O6-C7 11°; C2-O6-C7-C8 163°; O6-C7-C8-C9 -57°,2.13

N=C(CCC(=O)O)OCCN:

conformer,shape,relative energy (kcal/mol)
1,N1-C2-C3-C4 -115°; C2-C3-C4-C5 67°; C3-C4-C5-O6 81°; C4-C5-O7-H17 2°; N1-C2-O8-C9 9°; hydrogen bond O7-H···N11 1.83 Å,0.00
2,N1-C2-C3-C4 89°; C2-C3-C4-C5 -75°; C3-C4-C5-O6 -14°; C4-C5-O7-H17 178°; N1-C2-O8-C9 -1°,1.60
3,N1-C2-C3-C4 -90°; C2-C3-C4-C5 73°; C3-C4-C5-O6 18°; C4-C5-O7-H17 -178°; N1-C2-O8-C9 0°,1.68
4,N1-C2-C3-C4 94°; C2-C3-C4-C5 -74°; C3-C4-C5-O6 -14°; C4-C5-O7-H17 178°; N1-C2-O8-C9 -1°,2.56
5,N1-C2-C3-C4 52°; C2-C3-C4-C5 64°; C3-C4-C5-O6 8°; C4-C5-O7-H17 -179°; N1-C2-O8-C9 -6°,2.66

N=C(CCC(=O)O)OCCc1ccccc1:

conformer,shape,relative energy (kcal/mol)
1,N1-C2-C3-C4 107°; C2-C3-C4-C5 69°; C3-C4-C5-O6 62°; C4-C5-O7-H22 175°; N1-C2-O8-C9 -3°,0.00
2,N1-C2-C3-C4 -114°; C2-C3-C4-C5 -175°; C3-C4-C5-O6 3°; C4-C5-O7-H22 -179°; N1-C2-O8-C9 5°,1.85
3,N1-C2-C3-C4 123°; C2-C3-C4-C5 178°; C3-C4-C5-O6 -2°; C4-C5-O7-H22 180°; N1-C2-O8-C9 2°,2.64
4,N1-C2-C3-C4 -137°; C2-C3-C4-C5 57°; C3-C4-C5-O6 -134°; C4-C5-O7-H22 180°; N1-C2-O8-C9 0°,3.46
5,N1-C2-C3-C4 -128°; C2-C3-C4-C5 61°; C3-C4-C5-O6 72°; C4-C5-O7-H22 0°; N1-C2-O8-C9 4°,3.55

N=C(CCC(=O)O)OCF:

conformer,shape,relative energy (kcal/mol)
1,N1-C2-C3-C4 -92°; C2-C3-C4-C5 73°; C3-C4-C5-O6 14°; C4-C5-O7-H16 -178°; N1-C2-O8-C9 1°,0.00
2,N1-C2-C3-C4 3°; C2-C3-C4-C5 69°; C3-C4-C5-O6 22°; C4-C5-O7-H16 -178°; N1-C2-O8-C9 10°,0.19
3,N1-C2-C3-C4 -122°; C2-C3-C4-C5 -178°; C3-C4-C5-O6 4°; C4-C5-O7-H16 -179°; N1-C2-O8-C9 0°,0.47